Bonds broken and formed (calculated, isolated molecules, 298.15 K, bond dissociation enthalpies in kJ/mol, from a machine-learned potential, ±2 kJ/mol)

C=CCC(OC)OC + S (hydrogen sulfide) -> C=CS + COC(C)OC; broken C-C in C=CCC(OC)OC 424.6, S-H in S (hydrogen sulfide) 380.5; formed C-S in C=CS 360.7, C-H in COC(C)OC 430.6; ΔH 805.1 - 791.3 = 13.8 kJ/mol

CC#CC(C)(OC)OC + OO (hydrogen peroxide) -> CC#CC(C)(O)OC + COO (methyl hydroperoxide); broken C-O in CC#CC(C)(OC)OC 315.9, O-O in OO (hydrogen peroxide) 209.5; formed C-O in CC#CC(C)(O)OC 358.9, O-O in COO (methyl hydroperoxide) 184.3; ΔH 525.4 - 543.2 = -17.8 kJ/mol